**Heats of reaction (calculated, gas phase, 298.15 K, machine-learned potential, ±0.03 eV)**

reaction	reaction enthalpy (eV)	Gibbs energy of reaction (eV)	log10 K
CC(C)(C)c1ccsc1 + nitric acid, O[N+](=O)[O-] → CC(C)(C)c1ccsc1[N+](=O)[O-] + water, O	-0.969	-0.876	14.8
CC(C)(C)c1ccsc1 + chlorine, ClCl → CC(C)(C)c1cscc1Cl + hydrogen chloride, Cl	-1.159	-1.121	18.9
CC(C)(C)c1cscc1Br + nitric acid, O[N+](=O)[O-] → CC(C)(C)c1csc([N+](=O)[O-])c1Br + water, O	-0.952	-0.888	15.0
CC(C)(C)c1cscc1Br + chlorine, ClCl → CC(C)(CCl)c1cscc1Br + hydrogen chloride, Cl	-1.243	-1.212	20.5
CC(C)(C)c1cscc1C(=O)O + methanol, CO → COC(=O)c1cscc1C(C)(C)C + water, O	-0.206	-0.152	2.6
CC(C)(C)c1cscc1C(=O)O + methylamine, CN → CNC(=O)c1cscc1C(C)(C)C + water, O	-0.290	-0.281	4.7
CC(C)(C)c1cscc1C(C)(C)C + chlorine, ClCl → CC(C)(C)c1cscc1C(C)(C)CCl + hydrogen chloride, Cl	-1.259	-1.245	21.0
CC(C)(C)c1cscc1C(C)(C)C + nitric acid, O[N+](=O)[O-] → CC(C)(C)c1csc([N+](=O)[O-])c1C(C)(C)C + water, O	-0.771	-0.730	12.3